A relaxed molecule, calculated positions (Å). Atoms in the order of the SMILES, hydrogens last

30
C10H18O2
C -1.057 -0.641 2.646
C -1.053 -0.471 1.326
C 0.015 -0.998 0.419
O 0.635 0.097 -0.268
C 1.421 0.889 0.511
C 1.810 2.105 0.126
C 1.373 2.766 -1.143
O 0.533 3.887 -0.905
C -0.736 3.501 -0.427
C -0.510 -1.944 -0.655
C 0.626 -2.418 -1.553
C -1.230 -3.129 -0.023
H -1.845 -0.237 3.265
H -0.270 -1.195 3.140
H -1.842 0.093 0.840
H 0.776 -1.520 1.015
H 1.734 0.455 1.454
H 2.461 2.653 0.792
H 2.232 3.162 -1.682
H 0.859 2.045 -1.785
H -1.318 4.408 -0.295
H -0.664 2.975 0.529
H -1.241 2.848 -1.147
H -1.223 -1.373 -1.257
H 1.142 -1.581 -2.014
H 1.351 -2.992 -0.972
H 0.241 -3.066 -2.340
H -0.554 -3.680 0.635
H -1.571 -3.815 -0.797
H -2.091 -2.819 0.566

Bonds of each atom but hydrogen, with their lengths:
C1: C2 1.331, H13 1.080, H14 1.082
C2: C1 1.331, C3 1.497, H15 1.085
C3: C2 1.497, O4 1.434, C10 1.524, H16 1.099
O4: C3 1.434, C5 1.361
C5: O4 1.361, C6 1.333, H17 1.084
C6: C5 1.333, C7 1.496, H18 1.081
C7: C6 1.496, O8 1.421, H19 1.089, H20 1.094
O8: C7 1.421, C9 1.410
C9: O8 1.410, H21 1.086, H22 1.094, H23 1.095
C10: C3 1.524, C11 1.524, C12 1.524, H24 1.094
C11: C10 1.524, H25 1.086, H26 1.092, H27 1.090
C12: C10 1.524, H28 1.092, H29 1.089, H30 1.088

Double bonds: C1=C2, C5=C6

C3 [C@H]: H16, O4, C10 anticlockwise seen from C2
C5=C6 Z: O4 and C7 on the same side

SMILES: C=C[C@H](O/C=C\COC)C(C)C